**Tautomers (calculated, gas phase, 298.15 K, ±0.02 eV)**

| tautomer A | tautomer B | ΔH (A to B) (eV) | ΔG (A to B) (eV) | B at equilibrium (%) |
| --- | --- | --- | --- | --- |
| C#CCCC(=N)NC(=C)O | C#CCCC(=N)NC(C)=O | -0.789 | -0.827 | >99 |
| C#CCCC(=N)N=C(C)O | C#CCCC(=N)NC(C)=O | -0.210 | -0.241 | >99 |
| C#CCCC(N)=NC(C)=O | C#CCCC(=N)NC(C)=O | 0.072 | 0.066 | 7 |
| C#CCCC(N)=NC(=C)O | C#CCCC(=N)NC(C)=O | -0.827 | -0.851 | >99 |
| C=C(C)C(N)=CC#CC | C=C(C)C(=N)CC#CC | 0.129 | 0.125 | <1 |
| C=C(C)C(N)=COC | C=C(C)C(=N)COC | -0.029 | -0.025 | 73 |
| C=C(C)C(=C)N | C=C(C)C(C)=N | -0.187 | -0.200 | >99 |